Geometry and vibrations, computed (gas phase, Å, at the energy minimum)

**CC(C)(C)CSCC(=O)O, C7H14O2S**

Vibrational wavenumbers, cm⁻¹: 35, 54, 70, 121, 160, 210, 232, 251, 280, 310, 319, 344, 390, 402, 422, 467, 557, 605, 693, 724, 781, 812, 844, 890, 933, 937, 954, 956, 962, 1050, 1053, 1128, 1183, 1229, 1241, 1256, 1290, 1319, 1323, 1391, 1399, 1401, 1425, 1463, 1466, 1486, 1493, 1497, 1512, 1514, 1528, 1802, 3023, 3024, 3028, 3047, 3094, 3099, 3101, 3102, 3105, 3106, 3107, 3112, 3164, 3772
Zero-point energy: 539 kJ/mol
Entropy at 298.15 K (vibrations below 60 cm^-1 counted as 60): 453.9 J/(mol K)
Rotational constants (GHz): 2.105, 0.618, 0.558

24
CC(C)(C)CSCC(=O)O C7H14O2S
C -1.62 0.16 -0.67
C -0.55 1.16 -0.22
C -1.10 2.01 0.92
C -0.17 2.06 -1.40
C 0.69 0.44 0.32
S 1.54 -0.67 -0.84
C 0.83 -2.28 -0.39
C 1.28 -2.68 0.98
O 0.71 -2.40 2.00
O 2.44 -3.37 0.96
H -2.51 0.69 -1.00
H -1.90 -0.50 0.16
H -1.26 -0.45 -1.50
H -1.96 2.58 0.59
H -0.34 2.72 1.27
H -1.40 1.39 1.76
H 0.25 1.47 -2.22
H -1.04 2.59 -1.77
H 0.58 2.79 -1.09
H 1.44 1.18 0.60
H 0.45 -0.14 1.21
H 1.20 -2.98 -1.14
H -0.25 -2.24 -0.41
H 2.68 -3.53 1.88

**CN(C)/C(CCN)=N\O, C5H13N3O**

Vibrational wavenumbers, cm⁻¹: 55, 58, 143, 198, 213, 233, 245, 269, 299, 328, 331, 410, 432, 528, 633, 652, 725, 752, 878, 898, 933, 996, 1028, 1072, 1076, 1122, 1129, 1170, 1191, 1208, 1236, 1258, 1330, 1358, 1411, 1434, 1446, 1451, 1468, 1480, 1497, 1509, 1509, 1512, 1527, 1655, 1664, 2989, 2995, 3012, 3019, 3072, 3082, 3090, 3093, 3138, 3139, 3506, 3522, 3591
Zero-point energy: 510 kJ/mol
Entropy at 298.15 K (vibrations below 60 cm^-1 counted as 60): 417.5 J/(mol K)
Rotational constants (GHz): 2.291, 1.131, 0.900

22
CN(C)/C(CCN)=N\O C5H13N3O
C 0.80 -2.26 0.01
N 0.61 -1.05 0.81
C 1.88 -0.43 1.16
C -0.33 -0.17 0.19
C 0.13 0.89 -0.77
C -1.00 1.71 -1.37
N -1.62 2.55 -0.36
N -1.58 -0.31 0.43
O -1.89 -1.31 1.33
H 1.41 -2.97 0.57
H -0.16 -2.71 -0.20
H 1.31 -2.05 -0.94
H 1.71 0.46 1.75
H 2.45 -1.14 1.77
H 2.49 -0.17 0.29
H 0.71 0.40 -1.56
H 0.81 1.57 -0.25
H -1.70 1.04 -1.87
H -0.57 2.36 -2.13
H -2.25 3.21 -0.80
H -2.19 1.97 0.25
H -1.03 -1.58 1.70

**C=C(c1ncon1)[C@@H](O)[C@@H](C[C@]1(N)NCCCS1)C(F)(F)F, C12H17F3N4O2S**

Vibrational wavenumbers, cm⁻¹: 24, 38, 46, 49, 61, 66, 109, 116, 144, 164, 190, 208, 226, 232, 244, 267, 294, 305, 323, 325, 349, 372, 389, 420, 436, 441, 489, 510, 519, 539, 564, 568, 599, 618, 642, 650, 675, 700, 715, 724, 780, 806, 809, 837, 856, 874, 903, 915, 921, 941, 946, 961, 969, 978, 998, 1038, 1060, 1066, 1086, 1106, 1113, 1146, 1148, 1159, 1163, 1196, 1215, 1223, 1229, 1237, 1262, 1292, 1302, 1312, 1319, 1326, 1335, 1354, 1363, 1380, 1390, 1406, 1417, 1448, 1467, 1468, 1476, 1490, 1493, 1522, 1523, 1588, 1618, 1689, 3026, 3056, 3057, 3061, 3071, 3077, 3087, 3103, 3110, 3118, 3153, 3250, 3279, 3497, 3541, 3605, 3760
Zero-point energy: 802 kJ/mol
Entropy at 298.15 K (vibrations below 60 cm^-1 counted as 60): 622.0 J/(mol K)
Rotational constants (GHz): 0.314, 0.220, 0.166

39
C=C(c1ncon1)[C@@H](O)[C@@H](C[C@]1(N)NCCCS1)C(F)(F)F C12H17F3N4O2S
C 1.64 0.68 3.04
C 0.54 0.03 2.65
C -0.78 0.68 2.74
N -1.96 -0.04 2.72
C -2.84 0.91 2.82
O -2.33 2.13 2.89
N -0.94 1.97 2.82
C 0.57 -1.40 2.15
O -0.18 -2.25 2.99
C 0.17 -1.49 0.66
C 1.18 -0.76 -0.23
C 0.57 0.31 -1.15
N -0.10 1.40 -0.47
N -0.42 -0.30 -2.00
C -0.96 0.55 -3.06
C 0.08 1.15 -4.00
C 1.09 2.00 -3.25
S 2.02 1.02 -2.05
C 0.05 -2.95 0.25
F 0.00 -3.09 -1.09
F 1.10 -3.68 0.66
F -1.06 -3.53 0.72
H 1.59 1.69 3.43
H 2.61 0.21 2.98
H -3.91 0.82 2.85
H 1.60 -1.75 2.23
H -1.10 -1.95 2.95
H -0.83 -1.08 0.52
H 1.74 -1.47 -0.85
H 1.92 -0.25 0.39
H 0.51 1.84 0.21
H -0.93 1.07 0.00
H -0.03 -1.15 -2.40
H -1.67 -0.06 -3.62
H -1.53 1.36 -2.58
H -0.43 1.77 -4.74
H 0.60 0.35 -4.53
H 1.83 2.43 -3.92
H 0.59 2.82 -2.72

**C=C(c1ncon1)[C@@H](O)[C@H](C[C@@]1(N)NCCCS1)C(F)(F)F, C12H17F3N4O2S**

Vibrational wavenumbers, cm⁻¹: 24, 35, 41, 53, 57, 67, 110, 114, 141, 145, 187, 198, 220, 226, 249, 259, 266, 306, 313, 324, 336, 345, 384, 385, 409, 436, 440, 489, 501, 531, 543, 565, 595, 622, 655, 668, 696, 708, 743, 775, 777, 817, 820, 841, 861, 876, 893, 916, 928, 931, 940, 962, 977, 978, 993, 1003, 1040, 1060, 1080, 1093, 1123, 1143, 1146, 1156, 1169, 1183, 1202, 1211, 1223, 1231, 1263, 1303, 1310, 1314, 1324, 1329, 1338, 1354, 1381, 1389, 1398, 1405, 1423, 1429, 1433, 1467, 1476, 1490, 1493, 1522, 1523, 1582, 1624, 1688, 3025, 3046, 3056, 3061, 3062, 3075, 3087, 3108, 3110, 3117, 3166, 3266, 3277, 3490, 3537, 3599, 3841
Zero-point energy: 801 kJ/mol
Entropy at 298.15 K (vibrations below 60 cm^-1 counted as 60): 627.6 J/(mol K)
Rotational constants (GHz): 0.300, 0.218, 0.169

39
C=C(c1ncon1)[C@@H](O)[C@H](C[C@@]1(N)NCCCS1)C(F)(F)F C12H17F3N4O2S
C -3.26 0.42 -0.40
C -2.47 -0.64 -0.56
C -2.40 -1.66 0.49
N -3.10 -1.56 1.68
C -2.75 -2.65 2.28
O -1.90 -3.41 1.59
N -1.67 -2.73 0.39
C -1.64 -0.88 -1.81
O -2.02 0.01 -2.85
C -0.14 -0.67 -1.55
C 0.22 0.78 -1.21
C 0.86 0.96 0.17
N 0.04 0.56 1.30
N 2.07 0.18 0.25
C 2.90 0.39 1.44
C 3.33 1.84 1.67
C 2.14 2.77 1.81
S 1.13 2.79 0.31
C 0.68 -1.19 -2.72
F 1.99 -1.18 -2.42
F 0.35 -2.45 -3.02
F 0.53 -0.47 -3.83
H -3.84 0.54 0.50
H -3.32 1.18 -1.17
H -3.05 -3.01 3.25
H -1.79 -1.92 -2.12
H -2.89 -0.24 -3.15
H 0.14 -1.33 -0.72
H -0.67 1.40 -1.26
H 0.91 1.18 -1.96
H -0.86 1.01 1.26
H -0.08 -0.44 1.29
H 2.62 0.33 -0.59
H 2.33 0.04 2.30
H 3.77 -0.25 1.34
H 3.93 1.88 2.58
H 3.95 2.17 0.84
H 1.51 2.46 2.65
H 2.45 3.80 1.97

**C=C(c1ncon1)[C@@H](O)[C@H](C[C@]1(N)NCCCS1)C(F)(F)F, C12H17F3N4O2S**

Vibrational wavenumbers, cm⁻¹: 18, 30, 45, 58, 68, 85, 113, 126, 140, 162, 194, 201, 219, 238, 260, 288, 303, 308, 321, 344, 368, 379, 388, 406, 423, 439, 462, 490, 516, 550, 558, 575, 602, 620, 621, 632, 668, 699, 703, 736, 804, 812, 840, 847, 870, 882, 914, 914, 936, 938, 961, 965, 968, 982, 1003, 1039, 1042, 1053, 1078, 1096, 1121, 1143, 1143, 1147, 1169, 1194, 1213, 1218, 1228, 1250, 1280, 1290, 1303, 1315, 1322, 1332, 1351, 1357, 1380, 1388, 1397, 1418, 1422, 1436, 1457, 1470, 1477, 1486, 1497, 1509, 1530, 1584, 1651, 1696, 3028, 3029, 3043, 3048, 3065, 3079, 3080, 3096, 3106, 3137, 3159, 3258, 3278, 3480, 3511, 3574, 3746
Zero-point energy: 803 kJ/mol
Entropy at 298.15 K (vibrations below 60 cm^-1 counted as 60): 616.5 J/(mol K)
Rotational constants (GHz): 0.433, 0.182, 0.167

39
C=C(c1ncon1)[C@@H](O)[C@H](C[C@]1(N)NCCCS1)C(F)(F)F C12H17F3N4O2S
C 3.18 1.92 1.78
C 2.67 1.08 0.89
C 3.48 -0.02 0.38
N 4.75 -0.32 0.83
C 5.05 -1.35 0.11
O 4.10 -1.72 -0.75
N 3.05 -0.82 -0.56
C 1.28 1.25 0.33
O 1.34 1.40 -1.08
C 0.25 0.16 0.70
C -1.21 0.59 0.45
C -1.75 0.69 -0.99
N -1.43 1.91 -1.69
N -3.19 0.67 -0.91
C -3.84 -0.57 -0.50
C -3.46 -1.81 -1.30
C -1.95 -2.04 -1.29
S -1.09 -0.66 -2.08
C 0.38 -0.27 2.15
F -0.57 -1.14 2.50
F 0.28 0.77 2.99
F 1.55 -0.88 2.40
H 2.60 2.75 2.16
H 4.19 1.79 2.16
H 5.96 -1.93 0.12
H 0.90 2.20 0.70
H 1.60 0.55 -1.46
H 0.47 -0.74 0.11
H -1.39 1.56 0.92
H -1.83 -0.12 0.99
H -0.43 2.05 -1.72
H -1.85 2.68 -1.18
H -3.53 0.96 -1.82
H -3.64 -0.74 0.56
H -4.92 -0.40 -0.57
H -3.96 -2.67 -0.86
H -3.79 -1.70 -2.33
H -1.58 -2.18 -0.27
H -1.68 -2.92 -1.87